## Calculated geometry (isolated molecules, Å, at the energy minimum)

24
C6H5F5N4O4
O -1.80 -1.55 1.59
C 1.51 1.97 -2.44
C 1.36 2.30 -0.99
N 1.69 3.43 -0.43
O 0.28 1.73 -3.08
H 2.19 1.12 -2.54
F -2.85 -2.33 -0.22
H -0.13 -3.45 2.15
F 1.56 -2.57 1.53
F -3.93 -1.27 1.32
C -2.79 -1.34 0.67
H 1.97 2.84 -2.91
N 0.85 1.48 -0.02
C 0.38 0.18 -0.14
O 0.30 -0.39 -1.20
F 0.38 -1.86 3.23
N 1.38 3.31 0.90
F -2.60 -0.21 -0.01
N 0.88 2.17 1.17
H -0.48 -2.04 0.07
C 0.31 -2.46 2.03
O 0.06 -0.31 1.05
C -0.51 -1.61 1.07
H -0.01 0.86 -2.82

Structure: O=C(O[C@H](OC(F)(F)F)C(F)F)n1nnnc1CO

28
C9H6N4O6S3
O 0.60 2.76 -0.07
O -1.29 2.14 -2.65
C 0.03 0.10 2.63
S -0.42 -2.48 -3.94
C -1.16 -0.59 -2.03
N -1.74 2.28 -1.54
S -0.30 2.01 0.74
N 1.18 -2.95 -3.92
C 1.66 0.14 0.83
S -2.94 0.54 0.25
H 2.33 -2.34 3.03
C -1.44 1.17 -0.50
O -2.32 -0.64 -2.33
O -1.13 2.63 1.72
H -2.93 1.48 1.21
C 1.82 -1.50 2.58
C -0.11 -1.43 -2.65
O -0.63 0.22 -1.09
H -0.85 0.54 3.10
N 1.84 -2.35 -3.00
H 3.19 -1.35 0.93
H 2.02 0.58 -0.09
N 1.14 -1.47 -2.26
O -2.41 3.20 -1.12
C 0.69 -0.98 3.20
H 0.32 -1.41 4.12
C 0.53 0.65 1.45
C 2.31 -0.94 1.40

Structure: O=C(O[C@](S)([N+](=O)[O-])S(=O)(=O)c1ccccc1)c1nnns1

39
C13H21BO4
H 2.28 2.60 0.95
C 0.22 -3.60 1.71
C -0.20 1.77 0.66
C 1.32 3.47 -2.13
O -1.80 -0.71 -0.45
H 0.07 -2.89 -1.66
C -1.55 -2.43 2.08
H 2.08 4.28 0.49
H -0.20 3.93 0.50
H -2.76 -4.52 -0.98
C -0.22 1.44 -1.71
C 2.44 3.00 -1.20
O -0.73 -3.41 -1.62
H -1.20 -1.57 2.64
H -1.60 -4.60 2.39
H 0.35 1.06 -2.56
H -1.29 1.81 0.77
H -2.62 -2.36 1.90
H -0.77 -3.77 3.73
B -1.32 -3.37 -0.39
H 1.43 3.11 -3.16
H 1.21 0.49 -0.36
O -2.46 -4.08 -0.18
H 2.62 1.93 -1.35
C 0.14 0.72 -0.41
C -0.63 -0.55 -0.18
H 1.31 4.56 -2.16
H 0.24 1.54 1.64
C 0.05 2.95 -1.47
C -0.64 -2.65 0.85
C -0.98 -3.75 2.66
H 1.03 -3.03 2.17
C 0.32 3.07 0.06
H 3.38 3.51 -1.37
C 1.85 3.25 0.19
H -0.82 3.53 -1.77
H -1.28 1.27 -1.91
H 0.64 -4.49 1.23
O 0.11 -1.49 0.42

Structure: O=C(OC1(B(O)O)CCC1)[C@H]1C[C@@H]2CCC[C@@H]2C1

39
C13H21BO4
C 0.06 0.24 4.21
C 0.60 0.09 0.58
H -0.33 -1.75 0.08
H 2.74 1.18 1.29
H -2.17 -0.14 -0.27
C -0.08 -0.81 -0.42
H 3.88 0.41 4.32
C 0.18 1.97 2.94
H 0.78 2.81 2.60
C -1.53 -0.86 -4.65
H 0.56 -0.37 4.95
H -0.99 2.14 4.87
H -1.96 -1.84 -4.87
H 0.78 2.13 5.04
H -3.33 -0.32 -3.49
O 1.22 1.09 0.28
H -0.76 1.95 2.39
C -0.06 1.76 4.45
H 0.39 -0.04 -4.13
H -1.61 -0.25 -5.55
H -0.91 -0.18 3.95
O 0.40 -0.31 1.83
H 0.51 -1.68 -4.77
C 0.75 -1.06 -1.68
H -1.98 0.81 -3.38
H 1.57 -1.77 -1.51
C -1.35 -0.16 -0.99
H -2.30 -1.83 -1.97
B 2.42 0.61 3.09
H -0.30 -2.63 -2.73
C -1.65 -0.99 -2.24
C 0.83 0.56 2.92
H 1.19 -0.11 -1.99
C -2.24 -0.25 -3.44
O 2.93 0.31 4.31
C -0.27 -1.54 -2.71
C -0.10 -1.02 -4.15
H -1.11 0.87 -1.27
O 3.25 0.96 2.08

Structure: O=C(OC1(B(O)O)CCC1)[C@@H]1C[C@@H]2CCC[C@@H]2C1

51
C18H27BrN2O3
C 0.96 -2.11 1.29
H -0.52 1.63 -3.63
C -2.79 1.53 -2.32
H 1.15 3.12 -0.07
C -2.78 2.61 -1.24
H -3.09 3.56 -1.67
H -3.53 2.36 -0.47
C -1.37 -2.41 1.71
H 1.95 -4.02 1.16
H 3.34 -2.52 2.60
C 0.01 -0.68 -1.18
C 2.48 -3.05 3.02
C -0.59 0.60 -1.76
C 0.09 0.88 -3.12
C -1.07 1.80 0.53
C 0.53 -1.09 2.35
H 1.71 -1.69 0.62
H -0.52 2.17 1.39
C 1.10 2.26 -0.75
H 0.50 -0.09 1.89
H 0.04 -0.03 -3.71
Br -0.48 -3.87 -0.59
H -3.81 1.21 -2.53
C -0.32 1.75 -0.78
H -2.41 -0.13 -1.20
C 1.51 1.41 -3.04
H -2.36 -2.11 1.38
O 1.87 -2.27 4.02
C 1.48 -3.39 1.92
H 1.85 1.66 -4.05
H 2.39 -0.46 3.19
H 2.62 3.00 -2.08
O 1.04 -1.19 -1.52
H 1.03 -0.47 4.34
C 1.60 2.63 -2.14
H -1.79 1.03 0.74
C -1.43 2.77 -0.57
H 1.75 1.49 -0.32
C 1.49 -1.01 3.52
H 2.18 0.63 -2.67
H 0.98 3.44 -2.54
O -0.77 -1.15 -0.17
H -1.09 3.79 -0.44
H -1.42 -0.71 2.88
H 2.84 -3.96 3.51
H -2.40 1.95 -3.25
H -1.41 -3.44 2.07
N -0.83 -1.52 2.75
H 0.67 -3.97 2.37
N -2.01 0.34 -2.00
C -0.38 -2.31 0.56

Structure: O=C(O[C@]1(Br)CN[C@H]2COCC[C@H]21)[C@]12CCCC[C@]13C[C@@H]3CCN2

51
C18H27BrN2O3
H 3.04 1.94 -3.38
H -2.54 -1.48 -2.23
C 1.33 1.17 -2.32
H -1.56 1.07 3.19
H -1.28 2.75 -1.43
H -2.00 -3.25 0.88
H 0.10 3.86 -1.48
Br 0.76 3.25 1.21
H 2.34 2.65 -1.18
C -1.39 0.88 0.53
H -3.17 -1.39 2.35
H 0.63 -0.07 2.18
C -0.74 -0.87 3.64
H -0.42 1.72 -3.24
C -0.75 -2.22 -1.28
C 3.89 0.47 -1.35
H -0.53 -3.56 1.93
C -1.01 -2.94 1.18
C -0.71 -1.47 1.23
H 0.89 0.18 -2.15
H 3.20 1.13 0.58
O -0.11 0.89 0.07
C 2.53 0.98 -3.22
C 2.77 0.73 -0.34
O -2.09 1.86 0.57
C -1.92 0.06 3.37
C -1.86 -0.53 0.92
H -0.15 -0.49 4.48
O 3.40 0.04 -2.61
N 0.33 2.16 -2.73
H -1.14 -3.20 -1.55
C -1.86 -1.18 -1.43
H -3.45 -0.47 -0.35
H 4.47 1.39 -1.49
C 0.14 -1.02 2.40
C -2.74 -0.40 2.16
H -1.42 -0.22 -1.73
H 2.25 -0.21 -0.11
H 2.25 0.56 -4.19
H -2.57 0.11 4.24
C 0.50 2.09 -0.34
H 4.56 -0.31 -1.01
H -1.12 -1.86 3.93
C 1.82 1.71 -0.98
C -0.20 2.81 -1.51
H -3.55 0.30 1.96
H 0.90 -2.52 0.16
H 0.04 -1.99 -2.00
C -0.16 -2.31 0.12
H 0.93 -1.75 2.57
N -2.64 -1.06 -0.20

Structure: O=C(O[C@]1(Br)CN[C@H]2COCC[C@@H]21)[C@]12CCCC[C@@]13C[C@H]3CCN2